# Computed isomers (gas phase, 298.15 K)

## C6H10O (±0.17 kcal/mol)

| isomer | enthalpy above the lowest of these (kcal/mol) |
| --- | --- |
| C=CC/C(C)=C/O | 0.2 |
| C=CC/C(C)=C\O | 0.0 |

## C3H6BNO4 (±0.19 kcal/mol)

| isomer | enthalpy above the lowest of these (kcal/mol) |
| --- | --- |
| O=[N+]([O-])[C@@H]1C[C@@H]1B(O)O | 0.2 |
| O=[N+]([O-])[C@@H]1C[C@H]1B(O)O | 0.0 |

## C12H16F3NO3 (±0.3 kcal/mol)

| isomer | enthalpy above the lowest of these (kcal/mol) |
| --- | --- |
| O=C(O)C(=O)CC[C@@H]1C[C@@H](C(F)(F)F)[C@H]2CNC[C@H]12 | 10.6 |
| O=C(O)C(=O)CC[C@@H]1C[C@H](C(F)(F)F)[C@@H]2CNC[C@@H]12 | 8.5 |
| O=C(O)C(=O)CC[C@@H]1C[C@@H](C(F)(F)F)[C@@H]2CNC[C@@H]12 | 6.7 |
| O=C(O)C(=O)CC[C@@H]1C[C@@H](C(F)(F)F)[C@H]2CNC[C@@H]12 | 0.0 |

## C7H13BrOSi (±0.5 kcal/mol)

| isomer | enthalpy above the lowest of these (kcal/mol) |
| --- | --- |
| C[Si](C)(C)/C=C/C(=O)CBr | 3.5 |
| C[Si](C)(C)CC(=O)/C=C/Br | 0.0 |

## C15H10N6O2 (±0.3 kcal/mol)

| isomer | enthalpy above the lowest of these (kcal/mol) |
| --- | --- |
| Cc1c2nccnc2nc2c(/C=N/O)ncc(C#C/C=N/O)c12 | 2.8 |
| Cc1c2nccnc2nc2c(/C=N/O)ncc(C#C/C=N\O)c12 | 1.8 |
| Cc1c2nccnc2nc2c(/C=N\O)ncc(C#C/C=N/O)c12 | 1.0 |
| Cc1c2nccnc2nc2c(/C=N\O)ncc(C#C/C=N\O)c12 | 0.0 |

## C6H8N2 (±0.18 kcal/mol)

| isomer | enthalpy above the lowest of these (kcal/mol) |
| --- | --- |
| C#CC/N=C\C=C/N | 8.2 |
| C#CC/N=C\C=C\N | 6.4 |
| C#CC/N=C/C=C/N | 4.5 |
| C#CC/N=C/C=C\N | 0.0 |

## C9H7FN4O2 (±0.3 kcal/mol)

| isomer | enthalpy above the lowest of these (kcal/mol) |
| --- | --- |
| C#C[C@@](c1ccon1)([C@@H](O)F)n1cncn1 | 1.1 |
| C#C[C@@](c1ccon1)([C@H](O)F)n1cncn1 | 0.0 |

## C11H14O3Si (±0.7 kcal/mol)

| isomer | enthalpy above the lowest of these (kcal/mol) |
| --- | --- |
| COc1ccc(C(=O)/C=C/[C@@H](O)[SiH3])cc1 | 46.1 |
| C=C[C@@H]([SiH3])OC(=O)COc1ccccc1 | 41.8 |
| COc1ccc(C(=O)CCC(=O)[SiH3])cc1 | 34.9 |
| COc1ccc(COC(=O)/C=C\[SiH3])cc1 | 34.7 |
| COc1ccc(CC(=O)C(=O)C[SiH3])cc1 | 30.2 |
| COc1ccc([C@@H]2COC(=O)[C@H]2[SiH3])cc1 | 20.2 |
| O=C(C[SiH3])OC(=O)CCc1ccccc1 | 1.8 |
| Cc1ccc(CC(=O)OC(=O)C[SiH3])cc1 | 0.0 |